# Conformers of CN(C)/C=C\C=[N+]=[N-], computed (gas phase, atoms numbered as in the SMILES, hydrogens last, ±0.1 kcal/mol)

conformer,shape,ΔE (kcal/mol)
1,C1-N2-C4-C5 159°; C4-C5-C6-N7 176°,0.00
2,C1-N2-C4-C5 -167°; C4-C5-C6-N7 22°,0.34
3,C1-N2-C4-C5 -7°; C4-C5-C6-N7 -178°,0.85
4,C1-N2-C4-C5 -148°; C4-C5-C6-N7 63°,2.79

17
CN(C)/C=C\C=[N+]=[N-] conformer 1, 0.00 kcal/mol
C 0.732 1.383 -1.678
N 0.230 0.358 -0.781
C 0.924 -0.908 -0.997
C 0.251 0.777 0.569
C -0.506 0.213 1.525
C -1.474 -0.823 1.264
N -2.116 -1.379 2.252
N -2.664 -1.865 3.125
H 0.613 1.051 -2.707
H 1.796 1.601 -1.506
H 0.162 2.299 -1.544
H 0.756 -1.237 -2.021
H 2.006 -0.816 -0.832
H 0.537 -1.664 -0.319
H 0.916 1.596 0.828
H -0.397 0.555 2.545
H -1.765 -1.140 0.277

17
CN(C)/C=C\C=[N+]=[N-] conformer 2, 0.34 kcal/mol
C -1.384 0.185 -1.633
N -0.416 0.178 -0.553
C 0.931 0.429 -1.049
C -0.523 -0.958 0.269
C 0.074 -1.098 1.468
C 0.840 -0.107 2.194
N 0.697 1.169 1.957
N 0.570 2.273 1.715
H -2.387 0.069 -1.229
H -1.332 1.138 -2.156
H -1.201 -0.619 -2.361
H 1.646 0.399 -0.231
H 1.233 -0.320 -1.794
H 0.967 1.416 -1.507
H -1.146 -1.767 -0.098
H -0.031 -2.049 1.970
H 1.463 -0.338 3.040

17
CN(C)/C=C\C=[N+]=[N-] conformer 3, 0.85 kcal/mol
C -1.348 -0.748 -0.097
N -0.884 0.424 0.607
C -1.761 1.569 0.453
C 0.470 0.730 0.596
C 1.545 0.055 0.132
C 1.652 -1.192 -0.600
N 2.841 -1.643 -0.885
N 3.891 -2.023 -1.126
H -2.410 -0.876 0.103
H -1.212 -0.674 -1.184
H -0.830 -1.630 0.271
H -1.821 1.913 -0.587
H -2.763 1.307 0.790
H -1.396 2.391 1.065
H 0.681 1.666 1.095
H 2.495 0.523 0.352
H 0.849 -1.793 -0.983

17
CN(C)/C=C\C=[N+]=[N-] conformer 4, 2.79 kcal/mol
C 2.173 -0.146 -0.535
N 0.811 0.342 -0.517
C -0.104 -0.407 -1.350
C 0.386 0.927 0.653
C -0.824 0.972 1.253
C -2.063 0.263 0.910
N -2.118 -1.035 0.957
N -2.140 -2.176 0.968
H 2.527 -0.200 -1.563
H 2.264 -1.141 -0.084
H 2.814 0.540 0.016
H 0.352 -0.530 -2.331
H -0.328 -1.401 -0.949
H -1.032 0.143 -1.466
H 1.181 1.478 1.143
H -0.880 1.628 2.113
H -3.019 0.744 0.781